## Bond dissociation enthalpy by substituent (computed, gas phase, 298.15 K, ±2 kJ/mol)

substituent: molecule | product | bond dissociation enthalpy (kJ/mol)
- dihydroxyboryl: OB(O)CCCl | OB(O)C[CH]Cl + [H] | 405
- 4-cyanophenyl: N#Cc1ccc(CCCl)cc1 | N#Cc1ccc(C[CH]Cl)cc1 + [H] | 410
- fluoro: FCCCl | FC[CH]Cl + [H] | 410
- trifluoromethyl: FC(F)(F)CCCl | FC(F)(F)C[CH]Cl + [H] | 410
- trifluoromethoxy: FC(F)(F)OCCCl | FC(F)(F)OC[CH]Cl + [H] | 412

- methoxy: COCOc1cccc(-c2ccccc2)c1 | COCOc1cc[c]c(-c2ccccc2)c1 + [H] | 474
- methoxycarbonyl: COC(=O)COc1cccc(-c2ccccc2)c1 | COC(=O)COc1cc[c]c(-c2ccccc2)c1 + [H] | 475
- fluoro: FCOc1cccc(-c2ccccc2)c1 | FCOc1cc[c]c(-c2ccccc2)c1 + [H] | 475
- vinyl: C=CCOc1cccc(-c2ccccc2)c1 | C=CCOc1cc[c]c(-c2ccccc2)c1 + [H] | 475
- trifluoromethyl: FC(F)(F)COc1cccc(-c2ccccc2)c1 | FC(F)(F)COc1cc[c]c(-c2ccccc2)c1 + [H] | 476

- isopropyl: CC(C)c1ccc(-c2ccccc2)cc1 | CC(C)c1c[c]c(-c2ccccc2)cc1 + [H] | 470
- H: biphenyl (c1ccc(-c2ccccc2)cc1) | [c]1ccccc1-c1ccccc1 + [H] | 471
- acetoxy: CC(=O)Oc1ccc(-c2ccccc2)cc1 | CC(=O)Oc1c[c]c(-c2ccccc2)cc1 + [H] | 472
- methoxycarbonyl: COC(=O)c1ccc(-c2ccccc2)cc1 | COC(=O)c1c[c]c(-c2ccccc2)cc1 + [H] | 472
- carboxy: O=C(O)c1ccc(-c2ccccc2)cc1 | O=C(O)c1c[c]c(-c2ccccc2)cc1 + [H] | 472